Reaction energies (computed, isolated molecules, 298.15 K, ±1.7 to 4 kJ/mol)

| reaction | ΔH (kJ/mol) |
| --- | --- |
| COC1CCN(C(C)Cl)C(=O)C1 + Cl ⇌ CCN1CCC(OC)CC1=O + ClCl | 131 |
| CC + COC1CCN(C)C(=O)C1 ⇌ CCN1CCC(OC)CC1=O + C | -19 |
| CCN1C(=O)CC(OC)CC1Cl + Cl ⇌ CCN1CCC(OC)CC1=O + ClCl | 136 |
| CCCCC(=O)c1cccc(OC)c1 ⇌ COc1cccc(C(=O)CC2CC2)c1 + [H][H] | 154 |
| COc1ccc(Cl)c(C(=O)CC2CC2)c1 + Cl ⇌ COc1cccc(C(=O)CC2CC2)c1 + ClCl | 105 |
| COc1cc(C(=O)CC2CC2)ccc1Cl + Cl ⇌ COc1cccc(C(=O)CC2CC2)c1 + ClCl | 116 |
| CN=C(CC1CC1)c1cccc(OC)c1 + O ⇌ COc1cccc(C(=O)CC2CC2)c1 + CN | -4 |
| CC + CC(C)COC(=O)c1cccc(CO)c1 ⇌ CC(C)(C)COC(=O)c1cccc(CO)c1 + C | -23 |
| CC(C)(C)COC(=O)c1cccc(CO)c1[N+](=O)[O-] + O ⇌ CC(C)(C)COC(=O)c1cccc(CO)c1 + O[N+](=O)[O-] | 101 |
| CC(C)(C)COC(=O)c1cc(CO)cc([N+](=O)[O-])c1 + O ⇌ CC(C)(C)COC(=O)c1cccc(CO)c1 + O[N+](=O)[O-] | 124 |
| CC(C)(C)COC(=O)c1cccc(C=O)c1 + [H][H] ⇌ CC(C)(C)COC(=O)c1cccc(CO)c1 | -59 |
| C=CC=NO + O ⇌ C=CC=O + NO | 59 |
| O=CCCBr ⇌ C=CC=O + Br | 60 |
| C=CC(=O)O + O ⇌ C=CC=O + OO | 363 |
| O=CCCO ⇌ C=CC=O + O | 36 |
| CCCCCC(Cl)OC(F)(F)F ⇌ FC(F)(F)OC(Cl)CC1CCC1 + [H][H] | 140 |
| CCC(C)CC(Cl)OC(F)(F)F ⇌ FC(F)(F)OC(Cl)CC1CCC1 + [H][H] | 144 |
| CC(Cl)OC(F)(F)F + CC1CCC1 ⇌ FC(F)(F)OC(Cl)CC1CCC1 + C | -15 |
| FC(F)(F)OC(Cl)CC1(Cl)CCC1 + Cl ⇌ FC(F)(F)OC(Cl)CC1CCC1 + ClCl | 135 |
| CC(=O)O + NCNc1cccc([N+](=O)[O-])c1 ⇌ CC(=O)NCNc1cccc([N+](=O)[O-])c1 + O | -23 |
| CC(=O)NCNc1cc([N+](=O)[O-])ccc1Cl + Cl ⇌ CC(=O)NCNc1cccc([N+](=O)[O-])c1 + ClCl | 126 |
| CC(=O)NCNc1cccc(N)c1 + 2 O ⇌ CC(=O)NCNc1cccc([N+](=O)[O-])c1 + 3 [H][H] | 458 |
| CC(=O)NCNc1cc([N+](=O)[O-])ccc1[N+](=O)[O-] + O ⇌ CC(=O)NCNc1cccc([N+](=O)[O-])c1 + O[N+](=O)[O-] | 119 |
| Cc1cc2cccc(Cl)c2o1 + Cl ⇌ Cc1cc2ccccc2o1 + ClCl | 117 |
| ClCc1cc2ccccc2o1 + Cl ⇌ Cc1cc2ccccc2o1 + ClCl | 105 |
| Cc1oc2ccccc2c1[N+](=O)[O-] + O ⇌ Cc1cc2ccccc2o1 + O[N+](=O)[O-] | 119 |
| Cc1cc2cccc([N+](=O)[O-])c2o1 + O ⇌ Cc1cc2ccccc2o1 + O[N+](=O)[O-] | 111 |
| CC(=O)Oc1cccc(CCCCN)c1 ⇌ CC(=O)Oc1cccc(C=CCCN)c1 + [H][H] | 113 |
| CC(=O)Oc1cc(Cl)cc(C=CCCN)c1 + Cl ⇌ CC(=O)Oc1cccc(C=CCCN)c1 + ClCl | 119 |
| CC(=O)Oc1cccc(CC(Cl)CCN)c1 ⇌ CC(=O)Oc1cccc(C=CCCN)c1 + Cl | 56 |
| CC(=O)Oc1cccc(C(Br)C(Br)CCN)c1 ⇌ CC(=O)Oc1cccc(C=CCCN)c1 + BrBr | 109 |